## Computed bonds broken and formed (gas phase, 298.15 K, bond dissociation enthalpies in kJ/mol, from a machine-learned potential, ±2 kJ/mol)

CC(N)(C#N)CF + N (ammonia) -> N#CN + CC(N)CF
Broken: C-C in CC(N)(C#N)CF 459.7, N-H in N (ammonia) 448.6
Formed: C-N in N#CN 489.3, C-H in CC(N)CF 381.4
ΔH = 908.3 - 870.7 = 37.6 kJ/mol

O=C1CC([N+](=O)[O-])CO1 + O (water) -> O=C1CC(O)CO1 + O=[NH+][O-]
Broken: C-N in O=C1CC([N+](=O)[O-])CO1 239.9, O-H in O (water) 496.4
Formed: C-O in O=C1CC(O)CO1 392.0, N-H in O=[NH+][O-] 294.5
ΔH = 736.3 - 686.5 = 49.8 kJ/mol